# Calculated electron affinities of radicals (isolated molecules, 298.15 K, ±0.5 kcal/mol)

| radical | anion | electron affinity (kcal/mol) |
| --- | --- | --- |
| CN(C[O])c1cnon1 | CN(C[O-])c1cnon1 | 68.4 |
| CN(C[O])c1nncs1 | CN(C[O-])c1nncs1 | 67.5 |